Bond strengths (computed, isolated molecules, 298.15 K, from a machine-learned potential, ±2 kJ/mol)

CC(=O)Nc1cccc(OC(C)=O)c1O:

bond	radicals formed	bond dissociation enthalpy (kJ/mol)
C-O	CC(=O)Nc1[c]c(OC(C)=O)ccc1 + [OH]	481.0
C-H	CC(=O)Nc1cc[c]c(OC(C)=O)c1O + [H]	481.0
C-H	CC(=O)Nc1[c]ccc(OC(C)=O)c1O + [H]	476.6
C-N	CC([NH])=O + CC(=O)Oc1ccc[c]c1O	476.1
C-H	CC(=O)Nc1c[c]cc(OC(C)=O)c1O + [H]	475.4
C-O	CC(=O)Nc1ccc[c]c1O + CC([O])=O	425.7
C-H	[CH2]C(=O)Oc1cccc(NC(C)=O)c1O + [H]	411.7
C-H	[CH2]C(=O)Nc1cccc(OC(C)=O)c1O + [H]	409.6
N-H	CC(=O)[N]c1cccc(OC(C)=O)c1O + [H]	396.8
C-C	CC(=O)Nc1cccc(O[C]=O)c1O + [CH3]	396.4
C-C	[CH3] + CC(=O)Oc1cccc(N[C]=O)c1O	369.6
O-H	CC(=O)Nc1cccc(OC(C)=O)c1[O] + [H]	341.6
C-N	C[C]=O + CC(=O)Oc1cccc([NH])c1O	336.1
C-O	CC(=O)Nc1cccc([O])c1O + C[C]=O	291.1

C#CN1CC(C(C)C)CC1=O:

bond	radicals formed	bond dissociation enthalpy (kJ/mol)
C-N	[C]#C + CC(C)C1C[N]C(=O)C1	517.6
C-H	[C]#CN1CC(C(C)C)CC1=O + [H]	513.2
C-H	C#CN1CC(C([CH2])C)CC1=O + [H]	427.3
C-H	C#CN1CC([C](C)C)CC1=O + [H]	409.2
C-H	C#CN1C[C](C(C)C)CC1=O + [H]	406.6
C-H	C#CN1CC(C(C)C)[CH]C1=O + [H]	398.0
C-H	C#CN1[CH]C(C(C)C)CC1=O + [H]	397.2
C-C	C#CN1CC([CH]C)CC1=O + [CH3]	372.7
C-C	C#CN1C[CH]CC1=O + C[CH]C	362.9